Enthalpies of isomers (calculated, isolated molecules, 298.15 K, from a machine-learned potential, ±1.4 kJ/mol)

C7H10ClN

isomer,relative enthalpy (kJ/mol)
C#CCC/C(CCl)=N\C,30
CC#C/C(CCCl)=N\C,0

C9H19NO3SSi

isomer,relative enthalpy (kJ/mol)
C[Si](C)(C)[C@H]1COC[C@H]2C[C@@]21S(N)(=O)=O,155
C[Si](C)(C)[C@H]1COC[C@@H]2C[C@]21S(N)(=O)=O,141
C[Si](C)(C)[C@H]1COC[C@@H]2C[C@@]21S(N)(=O)=O,15
C[Si](C)(C)[C@H]1COC[C@H]2C[C@]21S(N)(=O)=O,0